Calculated conformers (gas phase, atoms numbered as in the SMILES, hydrogens last, ±0.4 kJ/mol)

OB(O)/C=C\CBr

conformer	shape	ΔE (kJ/mol)
1	H8-O1-B2-O3 1°; O1-B2-O3-H9 -173°; O1-B2-C4-C5 -146°; C4-C5-C6-Br7 -92°	0.0
2	H8-O1-B2-O3 -1°; O1-B2-O3-H9 179°; O1-B2-C4-C5 -5°; C4-C5-C6-Br7 -114°	1.9
3	H8-O1-B2-O3 -178°; O1-B2-O3-H9 -174°; O1-B2-C4-C5 -141°; C4-C5-C6-Br7 -94°	8.9

O=C(Nc1cnc[nH]1)[C@H]1CCc2n[nH]nc2S1

conformer	shape	ΔE (kJ/mol)
1	O1-C2-N3-C4 0°; C2-N3-C4-C5 -178°; O1-C2-C9-C10 48°; hydrogen bond N8-H···O1 2.05 Å	0.0
2	O1-C2-N3-C4 1°; C2-N3-C4-C5 180°; O1-C2-C9-C10 86°; hydrogen bond N8-H···O1 2.05 Å	10.7
3	O1-C2-N3-C4 -2°; C2-N3-C4-C5 180°; O1-C2-C9-C10 3°; hydrogen bond N8-H···O1 2.06 Å	14.0

CP(C)c1cc(C=O)[nH]n1

conformer	shape	ΔE (kJ/mol)
1	C1-P2-C4-C5 -129°; C5-C6-C7-O8 -180°	0.0
2	C1-P2-C4-C5 -129°; C5-C6-C7-O8 0°	13.0
3	C1-P2-C4-C5 -71°; C5-C6-C7-O8 1°	14.2

CCc1cccc(S(=O)(=O)NCF)c1

conformer	shape	ΔE (kJ/mol)
1	C1-C2-C3-C4 -96°; C6-C7-S8-O9 -18°; C7-S8-N11-C12 78°; S8-N11-C12-F13 -80°	0.0
2	C1-C2-C3-C4 -88°; C6-C7-S8-O9 -156°; C7-S8-N11-C12 76°; S8-N11-C12-F13 -79°	0.1
3	C1-C2-C3-C4 -89°; C6-C7-S8-O9 24°; C7-S8-N11-C12 -76°; S8-N11-C12-F13 79°	0.8
4	C1-C2-C3-C4 -91°; C6-C7-S8-O9 24°; C7-S8-N11-C12 75°; S8-N11-C12-F13 -80°	1.2
5	C1-C2-C3-C4 97°; C6-C7-S8-O9 -156°; C7-S8-N11-C12 -74°; S8-N11-C12-F13 80°	1.3

CC(=O)N(c1ccncc1C)C(F)F

conformer	shape	ΔE (kJ/mol)
1	C1-C2-N4-C5 1°; C2-N4-C5-C6 -94°; C2-N4-C12-F13 114°	0.0
2	C1-C2-N4-C5 178°; C2-N4-C5-C6 -114°; C2-N4-C12-F13 -58°	9.9
3	C1-C2-N4-C5 -178°; C2-N4-C5-C6 105°; C2-N4-C12-F13 132°	10.7

C#C/C=C/S[C@H](C=C)Oc1ccccc1

conformer	shape	ΔE (kJ/mol)
1	C3-C4-S5-C6 154°; C4-S5-C6-C7 63°; S5-C6-C7-C8 -119°; S5-C6-O9-C10 -69°; C6-O9-C10-C11 173°	0.0
2	C3-C4-S5-C6 168°; C4-S5-C6-C7 61°; S5-C6-C7-C8 -122°; S5-C6-O9-C10 -72°; C6-O9-C10-C11 176°	0.2
3	C3-C4-S5-C6 -164°; C4-S5-C6-C7 59°; S5-C6-C7-C8 -123°; S5-C6-O9-C10 -73°; C6-O9-C10-C11 -1°	0.2
4	C3-C4-S5-C6 -160°; C4-S5-C6-C7 58°; S5-C6-C7-C8 -124°; S5-C6-O9-C10 -74°; C6-O9-C10-C11 0°	0.2
5	C3-C4-S5-C6 155°; C4-S5-C6-C7 -171°; S5-C6-C7-C8 -115°; S5-C6-O9-C10 -150°; C6-O9-C10-C11 -20°	4.4